## Tautomers (computed, gas phase, 298.15 K, from a machine-learned potential, ±0.5 kcal/mol)

tautomer A: tautomer B | ΔH (A to B) (kcal/mol) | ΔG (A to B) (kcal/mol) | B at equilibrium (%)
- COC(=O)C(C)=CO: COC(=O)C(C)C=O | 3.4 | 2.1 | 3
- COC(O)=C(C=O)CS(C)=O: COC(=O)C(C=O)CS(C)=O | -3.8 | -4.2 | >99
- COC(=O)C(=CO)CS(C)=O: COC(=O)C(C=O)CS(C)=O | 6.1 | 5.9 | <1